## Computed tautomeric equilibria (gas phase, 298.15 K, machine-learned potential, ±0.5 kcal/mol)

| tautomer A | tautomer B | ΔH (A to B) (kcal/mol) | ΔG (A to B) (kcal/mol) |
| --- | --- | --- | --- |
| N=C(O)CSCc1ccccc1 | NC(=O)CSCc1ccccc1 | -12.0 | -12.4 |
| NC(O)=CSCc1ccccc1 | NC(=O)CSCc1ccccc1 | -18.6 | -18.6 |
| NCCSC=C(O)O | NCCSCC(=O)O | -18.8 | -18.8 |